Effects of one substituent, computed (gas phase, 298.15 K, ±0.02 eV)

Bond dissociation enthalpy:

substituent: molecule; product; bond dissociation enthalpy (eV)
- mercapto: SCCc1cccc(S)c1; SCCc1[c]c(S)ccc1 + [H]; 4.902
- amino: NCCc1cccc(S)c1; NCCc1[c]c(S)ccc1 + [H]; 4.903
- fluoro: FCCc1cccc(S)c1; FCCc1[c]c(S)ccc1 + [H]; 4.895
- ethynyl: C#CCCc1cccc(S)c1; C#CCCc1[c]c(S)ccc1 + [H]; 4.888
- hydroxy: OCCc1cccc(S)c1; OCCc1[c]c(S)ccc1 + [H]; 4.894
- methoxy: COCCc1cccc(S)c1; COCCc1[c]c(S)ccc1 + [H]; 4.890
- dimethylamino: CN(C)CCc1cccc(S)c1; CN(C)CCc1[c]c(S)ccc1 + [H]; 4.891
- hydroxymethyl: OCCCc1cccc(S)c1; OCCCc1[c]c(S)ccc1 + [H]; 4.908
- nitro: O=[N+]([O-])CCc1cccc(S)c1; O=[N+]([O-])CCc1[c]c(S)ccc1 + [H]; 4.913
- isopropyl: CC(C)CCc1cccc(S)c1; CC(C)CCc1[c]c(S)ccc1 + [H]; 4.879
- phenyl: Sc1cccc(CCc2ccccc2)c1; Sc1[c]c(CCc2ccccc2)ccc1 + [H]; 4.885
- cyclopropyl: Sc1cccc(CCC2CC2)c1; Sc1[c]c(CCC2CC2)ccc1 + [H]; 4.885
- H: CCc1cccc(S)c1; CCc1[c]c(S)ccc1 + [H]; 4.886
- benzyl: Sc1cccc(CCCc2ccccc2)c1; Sc1[c]c(CCCc2ccccc2)ccc1 + [H]; 4.886
- vinyl: C=CCCc1cccc(S)c1; C=CCCc1[c]c(S)ccc1 + [H]; 4.893
- chloro: Sc1cccc(CCCl)c1; Sc1[c]c(CCCl)ccc1 + [H]; 4.893
- methyl: CCCc1cccc(S)c1; CCCc1[c]c(S)ccc1 + [H]; 4.885
- cyano: N#CCCc1cccc(S)c1; N#CCCc1[c]c(S)ccc1 + [H]; 4.911
- bromo: Sc1cccc(CCBr)c1; Sc1[c]c(CCBr)ccc1 + [H]; 4.894
- acetoxy: CC(=O)OCCc1cccc(S)c1; CC(=O)OCCc1[c]c(S)ccc1 + [H]; 4.896

Deprotonation enthalpy:

substituent: molecule; product; deprotonation enthalpy (eV)
- H: CC(=O)Cc1ccc(N)cc1; [CH2-]C(=O)Cc1ccc(N)cc1; 15.836
- 4-fluorophenyl: Nc1ccc(CC(=O)Cc2ccc(F)cc2)cc1; Nc1ccc(CC(=O)[CH-]c2ccc(F)cc2)cc1; 15.054
- carbamoyl: NC(=O)CC(=O)Cc1ccc(N)cc1; NC(=O)[CH-]C(=O)Cc1ccc(N)cc1; 14.720
- 4-pyridyl: Nc1ccc(CC(=O)Cc2ccncc2)cc1; Nc1ccc(CC(=O)[CH-]c2ccncc2)cc1; 14.805
- 2-thienyl: Nc1ccc(CC(=O)Cc2cccs2)cc1; Nc1ccc(CC(=O)[CH-]c2cccs2)cc1; 15.038
- methylsulfonyl: CS(=O)(=O)CC(=O)Cc1ccc(N)cc1; CS(=O)(=O)[CH-]C(=O)Cc1ccc(N)cc1; 14.679
- phenyl: Nc1ccc(CC(=O)Cc2ccccc2)cc1; Nc1ccc(CC(=O)[CH-]c2ccccc2)cc1; 15.123

substituent: molecule; product; deprotonation enthalpy (eV)
- nitro: O=CCNC(=O)c1cccc([N+](=O)[O-])c1; O=C[CH-]NC(=O)c1cccc([N+](=O)[O-])c1; 14.760
- ethynyl: C#Cc1cccc(C(=O)NCC=O)c1; C#Cc1cccc(C(=O)N[CH-]C=O)c1; 14.963
- bromo: O=CCNC(=O)c1cccc(Br)c1; O=C[CH-]NC(=O)c1cccc(Br)c1; 14.896
- dimethylamino: CN(C)c1cccc(C(=O)NCC=O)c1; CN(C)c1cccc(C(=O)N[CH-]C=O)c1; 15.116
- methyl: Cc1cccc(C(=O)NCC=O)c1; Cc1cccc(C(=O)N[CH-]C=O)c1; 15.070
- methoxy: COc1cccc(C(=O)NCC=O)c1; COc1cccc(C(=O)N[CH-]C=O)c1; 15.034
- acetamido: CC(=O)Nc1cccc(C(=O)NCC=O)c1; CC(=O)Nc1cccc(C(=O)N[CH-]C=O)c1; 14.961
- hydroxymethyl: O=CCNC(=O)c1cccc(CO)c1; O=C[CH-]NC(=O)c1cccc(CO)c1; 14.963
- H: O=CCNC(=O)c1ccccc1; O=C[CH-]NC(=O)c1ccccc1; 15.045
- tert-butyl: CC(C)(C)c1cccc(C(=O)NCC=O)c1; CC(C)(C)c1cccc(C(=O)N[CH-]C=O)c1; 15.055
- methylthio: CSc1cccc(C(=O)NCC=O)c1; CSc1cccc(C(=O)N[CH-]C=O)c1; 14.981
- aminomethyl: NCc1cccc(C(=O)NCC=O)c1; NCc1cccc(C(=O)N[CH-]C=O)c1; 15.005
- carbamoyl: NC(=O)c1cccc(C(=O)NCC=O)c1; NC(=O)c1cccc(C(=O)N[CH-]C=O)c1; 14.854
- methoxycarbonyl: COC(=O)c1cccc(C(=O)NCC=O)c1; COC(=O)c1cccc(C(=O)N[CH-]C=O)c1; 14.940
- trifluoromethyl: O=CCNC(=O)c1cccc(C(F)(F)F)c1; O=C[CH-]NC(=O)c1cccc(C(F)(F)F)c1; 14.843
- carboxy: O=CCNC(=O)c1cccc(C(=O)O)c1; O=C[CH-]NC(=O)c1cccc(C(=O)O)c1; 14.920
- mercapto: O=CCNC(=O)c1cccc(S)c1; O=C[CH-]NC(=O)c1cccc(S)c1; 14.951
- cyclopropyl: O=CCNC(=O)c1cccc(C2CC2)c1; O=C[CH-]NC(=O)c1cccc(C2CC2)c1; 15.061
- acetoxy: CC(=O)Oc1cccc(C(=O)NCC=O)c1; CC(=O)Oc1cccc(C(=O)N[CH-]C=O)c1; 14.977
- isopropyl: CC(C)c1cccc(C(=O)NCC=O)c1; CC(C)c1cccc(C(=O)N[CH-]C=O)c1; 15.057